**Deprotonation enthalpies (computed, gas phase, 298.15 K, from a machine-learned potential, ±0.02 eV)**

COCC(C)CN:

{"ion_formed": "COCC(C)C[NH-]", "atom": "N", "deprotonation_enthalpy_ev": 17.072}

COC1CCNCN1:

{"ion_formed": "COC1CCNC[N-]1", "atom": "N", "deprotonation_enthalpy_ev": 16.466}
{"ion_formed": "COC1CC[N-]CN1", "atom": "N", "deprotonation_enthalpy_ev": 16.620}

N#CCOCC(=O)O:

{"ion_formed": "N#CCOCC(=O)[O-]", "atom": "O", "deprotonation_enthalpy_ev": 14.356}
{"ion_formed": "N#CCO[CH-]C(=O)O", "atom": "C", "deprotonation_enthalpy_ev": 15.474}
{"ion_formed": "N#C[CH-]OCC(=O)O", "atom": "C", "deprotonation_enthalpy_ev": 15.614}

Oc1ccc(O)o1:

{"ion_formed": "[O-]c1ccc(O)o1", "atom": "O", "deprotonation_enthalpy_ev": 14.715}

CCS(=O)(=O)NCBr:

{"ion_formed": "C[CH-]S(=O)(=O)NCBr", "atom": "C", "deprotonation_enthalpy_ev": 15.817}